Calculated electron affinities of radicals (gas phase, 298.15 K, ±2 kJ/mol):

radical,anion,electron affinity (kJ/mol)
CC(C)C1CCC([NH])C(C#N)C1,CC(C)C1CCC([NH-])C(C#N)C1,140
CC(C)C1CCC(N)[C](C#N)C1,CC(C)C1CCC(N)[C-](C#N)C1,142
O=S(=O)([C]1CCOc2ccccc21)C(F)(F)C1CC1C#CN1CC1,O=S(=O)([C-]1CCOc2ccccc21)C(F)(F)C1CC1C#CN1CC1,241